# Geometry (calculated, isolated molecules, Å, at the energy minimum)

24
C10H9F3O2
C 1.16 0.96 -1.39
H 0.34 -0.66 -2.54
C 2.11 2.95 -1.00
H 3.21 1.01 -0.67
C -1.21 -0.72 1.69
H 0.25 4.00 -1.65
H 1.58 -2.46 -1.33
C 0.71 -0.42 -1.56
F -3.92 -0.65 2.05
O -2.10 -1.75 1.40
C 0.02 -1.15 -0.42
C 2.32 1.53 -0.96
F -3.96 -2.78 1.73
C -0.21 -0.45 0.86
H 0.47 0.34 1.14
H 2.81 3.72 -0.74
H 2.21 -1.22 -0.15
F -2.96 -1.95 3.44
O 0.25 1.93 -1.69
C -3.22 -1.78 2.14
H -1.37 -0.21 2.63
C 0.85 3.13 -1.45
H -0.76 -1.84 -0.71
C 1.42 -1.51 -0.82
SMILES: FC(F)(F)O/C=C\[C@@H]1C[C@@H]1c1ccco1

24
C10H9F3O2
H -2.35 -3.75 1.53
H 2.23 -1.42 0.07
O -0.36 -3.26 -1.01
C -1.20 -2.03 0.64
F -1.11 4.66 0.79
C -1.69 -3.37 0.77
C 1.85 -0.78 -0.71
H -1.43 -1.18 1.27
H 1.15 1.61 -1.99
F 0.88 4.50 1.56
C -1.15 -4.07 -0.25
C 0.41 -0.98 -1.11
H 0.19 -0.82 -2.16
C 0.37 2.67 -0.42
C 0.81 0.23 -0.31
H 0.36 3.63 -0.92
H 0.51 0.23 0.72
H -1.22 -5.09 -0.57
C -0.28 3.86 1.46
F -0.77 3.67 2.67
H 2.55 -0.51 -1.48
C 0.79 1.55 -0.98
O -0.14 2.66 0.87
C -0.40 -2.02 -0.45
SMILES: FC(F)(F)O/C=C\[C@@H]1C[C@H]1c1ccco1

16
C6H7BrF2
C 1.36 0.46 -0.32
H -1.27 -1.42 -1.66
C -0.75 -1.00 -0.82
F -2.39 0.08 1.74
H 1.91 -1.58 -0.04
C 2.13 -0.53 0.10
H -0.40 -1.72 -0.09
C 0.07 0.24 -1.03
Br 3.76 -0.23 1.00
C -1.24 0.32 -0.28
F -1.16 1.86 1.47
C -1.23 0.53 1.19
H -2.07 0.80 -0.78
H 1.66 1.49 -0.16
H -0.40 0.03 1.69
H 0.03 0.67 -2.02
SMILES: FC(F)[C@@H]1C[C@@H]1/C=C/Br

16
C6H7BrF2
C -1.07 0.62 0.61
Br -0.54 3.15 1.81
C 0.42 -0.66 -1.78
F -0.81 -1.24 -1.65
H 0.96 0.85 1.31
C 1.07 -0.44 -0.45
H 0.28 0.26 -2.36
H 2.11 -0.16 -0.56
H 1.47 -1.59 1.40
H -0.13 -1.96 0.60
C 0.34 0.20 0.71
H -2.62 2.03 0.95
F 1.18 -1.50 -2.52
H -1.77 -0.08 0.17
C 0.69 -1.27 0.73
C -1.57 1.78 1.02
SMILES: FC(F)[C@@H]1C[C@@H]1/C=C\Br